## Computed bond dissociation enthalpies of CC(CCN)CCc1ccccc1 (isolated molecules, 298.15 K, ±2 kJ/mol)

| bond | radicals formed | bond dissociation enthalpy (kJ/mol) |
| --- | --- | --- |
| C-H | CC(CCN)CCc1[c]cccc1 + hydrogen atom, [H] | 472.0 |
| C-H | CC(CCN)CCc1cc[c]cc1 + hydrogen atom, [H] | 471.7 |
| C-H | CC(CCN)CCc1c[c]ccc1 + hydrogen atom, [H] | 470.1 |
| C-C | [CH2]CC(C)CCN + phenyl radical, [c]1ccccc1 | 431.7 |
| C-H | [CH2]C(CCN)CCc1ccccc1 + hydrogen atom, [H] | 423.6 |
| C-H | CC([CH]Cc1ccccc1)CCN + hydrogen atom, [H] | 416.0 |
| N-H | CC(CC[NH])CCc1ccccc1 + hydrogen atom, [H] | 415.3 |
| C-H | CC([CH]CN)CCc1ccccc1 + hydrogen atom, [H] | 413.2 |
| C-H | C[C](CCN)CCc1ccccc1 + hydrogen atom, [H] | 401.1 |
| C-H | CC(C[CH]N)CCc1ccccc1 + hydrogen atom, [H] | 385.9 |
| C-H | CC(C[CH]c1ccccc1)CCN + hydrogen atom, [H] | 369.9 |
| C-C | methyl radical, [CH3] + NCC[CH]CCc1ccccc1 | 369.3 |
| C-C | C[CH]CCN + [CH2]Cc1ccccc1 | 367.2 |
| C-C | C[CH]CCc1ccccc1 + [CH2]CN | 367.0 |
| C-N | [CH2]CC(C)CCc1ccccc1 + amino radical, [NH2] | 355.8 |
| C-C | [CH2]C(C)CCc1ccccc1 + [CH2]N | 341.9 |
| C-C | [CH2]C(C)CCN + benzyl radical, [CH2]c1ccccc1 | 324.7 |